Deprotonation enthalpies, computed (isolated molecules, 298.15 K, ±0.02 eV):

Fc1csc(S)n1

ion formed	atom	deprotonation enthalpy (eV)
Fc1csc([S-])n1	S	14.061

CC(=O)NC(CO)CO

ion formed	atom	deprotonation enthalpy (eV)
CC(=O)[N-]C(CO)CO	N	15.023
CC(=O)NC(C[O-])CO	O	15.183
[CH2-]C(=O)NC(CO)CO	C	15.895

O=C(CC1CC1)NCF

ion formed	atom	deprotonation enthalpy (eV)
O=C(CC1CC1)[N-]CF	N	15.201
O=C([CH-]C1CC1)NCF	C	15.887

CN(C)COCS

ion formed	atom	deprotonation enthalpy (eV)
CN(C)COC[S-]	S	15.104

CS(=O)C1COOC1

ion formed	atom	deprotonation enthalpy (eV)
[CH2-]S(=O)C1COOC1	C	15.821
CS(=O)[C-]1COOC1	C	15.864